Computed electron affinities of radicals (isolated molecules, 298.15 K, ±2 kJ/mol):

{"radical": "N#C[CH]CC(=O)N=CC(F)F", "anion": "N#C[CH-]CC(=O)N=CC(F)F", "electron_affinity_kj_per_mol": 221}
{"radical": "N#CC[CH]C(=O)N=CC(F)F", "anion": "N#CC[CH-]C(=O)N=CC(F)F", "electron_affinity_kj_per_mol": 292}
{"radical": "N#C[CH]CC(=O)N=Cc1cccs1", "anion": "N#C[CH-]CC(=O)N=Cc1cccs1", "electron_affinity_kj_per_mol": 184}
{"radical": "N#CC[CH]C(=O)N=Cc1cccs1", "anion": "N#CC[CH-]C(=O)N=Cc1cccs1", "electron_affinity_kj_per_mol": 261}
{"radical": "N#Cc1ccc(C=NC(=O)[CH]CN)cc1", "anion": "N#Cc1ccc(C=NC(=O)[CH-]CN)cc1", "electron_affinity_kj_per_mol": 256}
{"radical": "N#Cc1ccc(C=NC(=O)CC[NH])cc1", "anion": "N#Cc1ccc(C=NC(=O)CC[NH-])cc1", "electron_affinity_kj_per_mol": 176}
{"radical": "N#Cc1ccc([CH]C(=O)N=CC(=O)O)cc1", "anion": "N#Cc1ccc([CH-]C(=O)N=CC(=O)O)cc1", "electron_affinity_kj_per_mol": 334}
{"radical": "[NH]C(=O)CC(=O)N=CB(O)O", "anion": "[NH-]C(=O)CC(=O)N=CB(O)O", "electron_affinity_kj_per_mol": 355}
{"radical": "NC(=O)[CH]C(=O)N=CB(O)O", "anion": "NC(=O)[CH-]C(=O)N=CB(O)O", "electron_affinity_kj_per_mol": 310}
{"radical": "NC(=O)CC(=O)N=CB([O])O", "anion": "NC(=O)CC(=O)N=CB([O-])O", "electron_affinity_kj_per_mol": 398}